Computed positions (Å), relaxed molecules. Atoms in the order of the SMILES, hydrogens last

# CS/C=C/C=N\OC(F)(F)F

atom x y z
C1 2.697 1.565 -0.127
S2 1.724 2.760 0.791
C3 0.201 1.960 0.906
C4 -0.139 0.749 0.425
C5 -1.479 0.250 0.625
N6 -1.975 -0.869 0.241
O7 -0.980 -1.619 -0.451
C8 -1.531 -2.785 -0.875
F9 -2.541 -2.597 -1.713
F10 -1.969 -3.536 0.126
F11 -0.570 -3.440 -1.508
H12 2.264 1.391 -1.110
H13 2.775 0.629 0.422
H14 3.686 2.000 -0.241
H15 -0.531 2.553 1.440
H16 0.561 0.126 -0.109
H17 -2.196 0.861 1.160

# Nc1ccc(C[C@H](O)[C@@H](O)C(F)(F)F)cc1

atom x y z
N1 4.809 0.321 -0.239
C2 3.468 0.192 0.121
C3 2.715 1.309 0.480
C4 1.364 1.180 0.783
C5 0.724 -0.058 0.735
C6 -0.750 -0.183 1.001
C7 -1.551 -0.242 -0.300
O8 -1.272 0.872 -1.133
C9 -3.051 -0.177 -0.007
O10 -3.443 1.118 0.347
C11 -3.899 -0.683 -1.167
F12 -3.555 -1.941 -1.485
F13 -3.775 0.061 -2.264
F14 -5.192 -0.698 -0.835
C15 1.486 -1.169 0.368
C16 2.834 -1.052 0.067
H17 5.355 -0.516 -0.122
H18 5.273 1.121 0.160
H19 3.187 2.282 0.526
H20 0.800 2.058 1.074
H21 -1.104 0.666 1.587
H22 -0.957 -1.092 1.569
H23 -1.321 -1.172 -0.828
H24 -0.321 1.012 -1.127
H25 -3.280 -0.838 0.830
H26 -2.960 1.708 -0.244
H27 1.019 -2.146 0.324
H28 3.403 -1.930 -0.214

# C=CCOC(=O)/C=C\[Si](C)(C)C

atom x y z
C1 4.039 -2.885 0.850
C2 3.197 -1.902 0.538
C3 3.031 -0.685 1.386
O4 1.693 -0.587 1.917
C5 0.768 -0.125 1.061
O6 1.011 0.188 -0.082
C7 -0.560 -0.053 1.703
C8 -1.654 0.357 1.045
Si9 -1.875 0.924 -0.744
C10 -0.929 2.491 -1.096
C11 -1.476 -0.439 -1.953
C12 -3.705 1.302 -0.865
H13 4.635 -2.846 1.752
H14 4.160 -3.747 0.211
H15 2.604 -1.945 -0.366
H16 3.673 -0.734 2.262
H17 3.242 0.220 0.820
H18 -0.592 -0.356 2.742
H19 -2.564 0.364 1.644
H20 -1.193 2.868 -2.087
H21 0.145 2.321 -1.065
H22 -1.180 3.266 -0.371
H23 -1.737 -0.123 -2.965
H24 -2.051 -1.338 -1.728
H25 -0.417 -0.689 -1.932
H26 -3.989 2.096 -0.171
H27 -3.970 1.633 -1.870
H28 -4.310 0.425 -0.634

# CC(=O)NCCCC1CCC1

atom x y z
C1 -0.191 -4.306 0.682
C2 -0.759 -3.026 1.247
O3 -0.678 -2.748 2.431
N4 -1.356 -2.201 0.349
C5 -1.867 -0.901 0.741
C6 -0.784 0.165 0.831
C7 -0.096 0.445 -0.498
C8 0.953 1.528 -0.389
C9 1.637 2.046 -1.675
C10 1.614 3.463 -1.063
C11 0.499 2.980 -0.109
H12 -0.465 -5.127 1.337
H13 -0.537 -4.514 -0.329
H14 0.894 -4.228 0.675
H15 -1.343 -2.456 -0.621
H16 -2.625 -0.610 0.012
H17 -2.351 -1.020 1.708
H18 -1.240 1.086 1.205
H19 -0.049 -0.151 1.575
H20 0.368 -0.472 -0.874
H21 -0.843 0.751 -1.240
H22 1.715 1.238 0.339
H23 0.957 1.973 -2.525
H24 2.599 1.619 -1.951
H25 1.392 4.299 -1.721
H26 2.534 3.673 -0.519
H27 0.511 3.336 0.919
H28 -0.489 3.158 -0.538